## Calculated proton affinities of C1CCCOCCC1 (gas phase, 298.15 K, machine-learned potential, ±1.9 kJ/mol)

ion formed: atom | proton affinity (kJ/mol)
C1CCC[OH+]CCC1: O | 843.7